Calculated deprotonation enthalpies (isolated molecules, 298.15 K, from a machine-learned potential, ±2 kJ/mol)

**CC(=O)SCB(O)O**

| ion formed | atom | deprotonation enthalpy (kJ/mol) |
| --- | --- | --- |
| [CH2-]C(=O)SCB(O)O | C | 1467 |
| CC(=O)SCB([O-])O | O | 1498 |

**CC(=O)SCBr**

| ion formed | atom | deprotonation enthalpy (kJ/mol) |
| --- | --- | --- |
| [CH2-]C(=O)SCBr | C | 1470 |

**CC(=O)SCC(C)(C)C**

| ion formed | atom | deprotonation enthalpy (kJ/mol) |
| --- | --- | --- |
| [CH2-]C(=O)SCC(C)(C)C | C | 1506 |

**CC(=O)SCC(F)(F)F**

| ion formed | atom | deprotonation enthalpy (kJ/mol) |
| --- | --- | --- |
| [CH2-]C(=O)SCC(F)(F)F | C | 1474 |

**CC(=O)SCC(F)F**

| ion formed | atom | deprotonation enthalpy (kJ/mol) |
| --- | --- | --- |
| [CH2-]C(=O)SCC(F)F | C | 1478 |

**CC(=O)SCC1CCC1**

| ion formed | atom | deprotonation enthalpy (kJ/mol) |
| --- | --- | --- |
| [CH2-]C(=O)SCC1CCC1 | C | 1509 |